Calculated bond dissociation enthalpies (isolated molecules, 298.15 K, from a machine-learned potential, ±0.02 eV)

CC(=O)CC(=O)CS(C)(=O)=O:

bond,radicals formed,bond dissociation enthalpy (eV)
C-C,[CH3] + CS(=O)(=O)CC(=O)C[C]=O,3.730
C-C,C[C]=O + [CH2]C(=O)CS(C)(=O)=O,3.358
C-C,[CH2]C(C)=O + CS(=O)(=O)C[C]=O,3.531
C-C,CC(=O)C[C]=O + [CH2]S(C)(=O)=O,3.783
C-S,[CH2]C(=O)CC(C)=O + C[S](=O)=O,2.853
C-S,CC(=O)CC(=O)C[S](=O)=O + [CH3],3.172
C-H,[CH2]C(=O)CC(=O)CS(C)(=O)=O + [H],4.190
C-H,CC(=O)[CH]C(=O)CS(C)(=O)=O + [H],4.004
C-H,CC(=O)CC(=O)[CH]S(C)(=O)=O + [H],4.198
C-H,[CH2]S(=O)(=O)CC(=O)CC(C)=O + [H],4.541

CC(=O)CC(=O)S:

bond,radicals formed,bond dissociation enthalpy (eV)
C-C,[CH3] + O=[C]CC(=O)S,3.722
C-C,C[C]=O + [CH2]C(=O)S,3.331
C-C,[CH2]C(C)=O + O=[C]S,3.196
C-S,CC(=O)C[C]=O + [SH],3.212
C-H,[CH2]C(=O)CC(=O)S + [H],4.166
C-H,CC(=O)[CH]C(=O)S + [H],3.975
S-H,CC(=O)CC(=O)[S] + [H],3.847

CC(=O)CC(=O)[Si](C)(C)C:

bond,radicals formed,bond dissociation enthalpy (eV)
C-C,[CH3] + C[Si](C)(C)C(=O)C[C]=O,3.694
C-C,C[C]=O + [CH2]C(=O)[Si](C)(C)C,3.327
C-C,[CH2]C(C)=O + C[Si](C)(C)[C]=O,2.998
C-Si,CC(=O)C[C]=O + C[Si](C)C,3.392
C-Si,CC(=O)CC(=O)[Si](C)C + [CH3],3.915
C-H,[CH2]C(=O)CC(=O)[Si](C)(C)C + [H],4.176
C-H,CC(=O)[CH]C(=O)[Si](C)(C)C + [H],3.991
C-H,[CH2][Si](C)(C)C(=O)CC(C)=O + [H],4.369

CC(=O)CC(=O)c1ccc(C(F)(F)F)cc1:

bond,radicals formed,bond dissociation enthalpy (eV)
C-C,[CH3] + O=[C]CC(=O)c1ccc(C(F)(F)F)cc1,3.744
C-C,C[C]=O + [CH2]C(=O)c1ccc(C(F)(F)F)cc1,3.354
C-C,[CH2]C(C)=O + O=[C]c1ccc(C(F)(F)F)cc1,3.404
C-C,CC(=O)C[C]=O + FC(F)(F)c1cc[c]cc1,4.270
C-C,CC(=O)CC(=O)c1cc[c]cc1 + F[C](F)F,4.754
C-F,CC(=O)CC(=O)c1ccc([C](F)F)cc1 + [F],5.060
C-H,[CH2]C(=O)CC(=O)c1ccc(C(F)(F)F)cc1 + [H],4.163
C-H,CC(=O)[CH]C(=O)c1ccc(C(F)(F)F)cc1 + [H],4.115
C-H,CC(=O)CC(=O)c1[c]cc(C(F)(F)F)cc1 + [H],4.919
C-H,CC(=O)CC(=O)c1c[c]c(C(F)(F)F)cc1 + [H],4.952

CC(=O)CC(N)=O:

bond,radicals formed,bond dissociation enthalpy (eV)
C-C,[CH3] + NC(=O)C[C]=O,3.736
C-C,C[C]=O + [CH2]C(N)=O,3.521
C-C,[CH2]C(C)=O + N[C]=O,3.580
C-N,CC(=O)C[C]=O + [NH2],4.385
C-H,[CH2]C(=O)CC(N)=O + [H],4.172
C-H,CC(=O)[CH]C(N)=O + [H],3.952
N-H,CC(=O)CC([NH])=O + [H],4.956

CC(=O)CCC(=O)CCO:

bond,radicals formed,bond dissociation enthalpy (eV)
C-C,[CH3] + O=[C]CCC(=O)CCO,3.788
C-C,C[C]=O + [CH2]CC(=O)CCO,3.764
C-C,[CH2]C(C)=O + [CH2]C(=O)CCO,3.543
C-C,[CH2]CC(C)=O + O=[C]CCO,3.822
C-C,CC(=O)CC[C]=O + [CH2]CO,3.855
C-C,[CH2]C(=O)CCC(C)=O + [CH2]O,3.670
C-O,[CH2]CC(=O)CCC(C)=O + [OH],4.216
C-H,[CH2]C(=O)CCC(=O)CCO + [H],4.193
C-H,CC(=O)[CH]CC(=O)CCO + [H],4.085
C-H,CC(=O)C[CH]C(=O)CCO + [H],4.095
C-H,CC(=O)CCC(=O)[CH]CO + [H],4.126
C-H,CC(=O)CCC(=O)C[CH]O + [H],4.180
O-H,CC(=O)CCC(=O)CC[O] + [H],4.697